Conformers of C=C/C=C/C=C\[C@@H]1CO1, calculated (gas phase, atoms numbered as in the SMILES, hydrogens last, ±0.4 kJ/mol)

{"conformer": "1", "shape": "C1-C2-C3-C4 -180°; C3-C4-C5-C6 179°; C5-C6-C7-C8 -150°", "energy_above_the_lowest_kj_per_mol": 0.0}
{"conformer": "2", "shape": "C1-C2-C3-C4 -179°; C3-C4-C5-C6 -179°; C5-C6-C7-C8 75°", "energy_above_the_lowest_kj_per_mol": 4.6}
{"conformer": "3", "shape": "C1-C2-C3-C4 -30°; C3-C4-C5-C6 179°; C5-C6-C7-C8 -150°", "energy_above_the_lowest_kj_per_mol": 12.8}
{"conformer": "4", "shape": "C1-C2-C3-C4 -179°; C3-C4-C5-C6 -38°; C5-C6-C7-C8 180°", "energy_above_the_lowest_kj_per_mol": 13.3}